Bond strengths of CNc1ccco1, computed (isolated molecules, 298.15 K, ±0.4 kcal/mol):

bond: radicals formed; bond dissociation enthalpy (kcal/mol)
C-N: methyl radical ([CH3]) + [NH]c1ccco1; 60.8
N-H: C[N]c1ccco1 + hydrogen atom ([H]); 78.0
C-H: [CH2]Nc1ccco1 + hydrogen atom ([H]); 92.8
C-N: C[NH] + [c]1ccco1; 108.3
C-H: CNc1c[c]co1 + hydrogen atom ([H]); 119.4
C-H: CNc1cc[c]o1 + hydrogen atom ([H]); 120.5
C-H: CNc1[c]cco1 + hydrogen atom ([H]); 120.7